## Computed enthalpies of homolysis (gas phase, 298.15 K, some bonds left out, machine-learned potential, ±0.019 eV)

### Nc1ccnnc1Br

| bond | radicals formed | enthalpy of homolysis (eV) |
| --- | --- | --- |
| C-N | amino radical, [NH2] + Brc1[c]ccnn1 | 4.716 |
| C-Br | Nc1[c]nncc1 + bromine atom, [Br] | 3.388 |
| N-H | [NH]c1ccnnc1Br + hydrogen atom, [H] | 4.203 |
| C-H | Nc1[c]cnnc1Br + hydrogen atom, [H] | 4.864 |
| C-H | Nc1c[c]nnc1Br + hydrogen atom, [H] | 4.751 |

### Nc1ccnnn1

| bond | radicals formed | enthalpy of homolysis (eV) |
| --- | --- | --- |
| C-N | amino radical, [NH2] + [c]1ccnnn1 | 4.664 |
| N-H | [NH]c1ccnnn1 + hydrogen atom, [H] | 4.363 |
| C-H | Nc1[c]cnnn1 + hydrogen atom, [H] | 4.789 |
| C-H | Nc1c[c]nnn1 + hydrogen atom, [H] | 4.695 |

### Nc1ccoc1S

| bond | radicals formed | enthalpy of homolysis (eV) |
| --- | --- | --- |
| C-S | Nc1[c]occ1 + sulfanyl radical, [SH] | 4.184 |
| N-H | [NH]c1ccoc1S + hydrogen atom, [H] | 3.831 |
| C-H | Nc1[c]coc1S + hydrogen atom, [H] | 5.197 |
| C-H | Nc1c[c]oc1S + hydrogen atom, [H] | 5.151 |
| S-H | Nc1ccoc1[S] + hydrogen atom, [H] | 2.854 |

### Nc1cn[nH]c1

| bond | radicals formed | enthalpy of homolysis (eV) |
| --- | --- | --- |
| C-N | amino radical, [NH2] + [c]1cn[nH]c1 | 4.602 |
| N-H | [NH]c1cn[nH]c1 + hydrogen atom, [H] | 3.780 |
| C-H | Nc1[c]n[nH]c1 + hydrogen atom, [H] | 5.100 |
| N-H | NC1=C[N]N=C1 + hydrogen atom, [H] | 4.003 |
| C-H | Nc1[c][nH]nc1 + hydrogen atom, [H] | 5.203 |